Geometry of C[C@H](c1ccc(NO)cc1)[C@H](S)Cc1cnncc1C(=O)OCS, C16H19N3O3S2, computed (gas phase, Å, at the energy minimum)

Rotational constants (GHz): 0.301, 0.166, 0.140

43
C16H19N3O3S2
H -1.774 3.905 1.405
H -0.417 1.445 1.231
C 1.957 -2.124 -1.586
H -2.257 0.483 -2.894
N 2.091 -2.947 -2.724
H -1.090 -1.385 2.141
H -1.001 -2.844 0.303
C 1.456 -0.637 0.745
H 1.204 -0.541 2.843
C 2.097 1.298 2.189
H 1.151 1.007 -0.607
S -1.055 4.426 0.404
O -1.861 2.463 -1.281
H 2.918 -3.524 -2.663
H -3.160 3.942 -0.641
C -2.118 3.826 -0.917
C -1.985 -0.223 -2.121
C 1.643 -0.770 -1.675
S -0.812 1.466 3.515
O -2.951 1.846 0.587
C -1.377 -0.465 1.625
H -0.709 0.380 4.293
C 1.810 -1.984 0.815
H 2.305 -3.777 -0.260
H -1.884 4.403 -1.804
H 3.118 0.919 2.195
H -2.341 -0.150 2.017
C -1.939 0.174 -0.783
H 1.908 1.824 3.122
H 1.875 -2.468 1.782
C -0.346 0.634 1.961
C -1.542 -0.763 0.158
N -1.719 -1.453 -2.541
C -1.300 -2.042 -0.358
C -2.319 1.558 -0.398
O 2.226 -2.203 -3.922
N -1.388 -2.380 -1.638
C 1.406 -0.043 -0.516
C 2.061 -2.724 -0.332
H 2.010 2.014 1.371
H 1.413 -2.412 -4.390
H 1.579 -0.302 -2.644
C 1.115 0.143 1.993